# Calculated bonds broken and formed (isolated molecules, 298.15 K, bond dissociation enthalpies in kJ/mol, machine-learned potential, ±3 kJ/mol)

N#Cc1ccc(C=CC=NC2CO2)cc1 + Cl -> N#Cc1ccc(C=CC=NC2CO2)cc1Cl + [H][H]; broken C-H in N#Cc1ccc(C=CC=NC2CO2)cc1 480, Cl-H in Cl 431; formed C-Cl in N#Cc1ccc(C=CC=NC2CO2)cc1Cl 404, H-H in [H][H] 435; ΔH 911 - 839 = 72 kJ/mol